Calculated bonds broken and formed (gas phase, 298.15 K, bond dissociation enthalpies in kJ/mol, machine-learned potential, ±1.9 kJ/mol)

C=CCOC(=S)C[SiH3] + [H][H] -> C=CC + OC(=S)C[SiH3]: ΔH -77.5 kJ/mol
  broken: C-O in C=CCOC(=S)C[SiH3] 206.8, H-H in [H][H] 435.4
  formed: C-H in C=CC 365.6, O-H in OC(=S)C[SiH3] 354.1

C=CCOC(C)=S + F -> C=CCOC(=S)CF + [H][H]: ΔH 107.5 kJ/mol
  broken: C-H in C=CCOC(C)=S 383.2, F-H in F 570.3
  formed: C-F in C=CCOC(=S)CF 410.6, H-H in [H][H] 435.4